# Conformers, calculated (gas phase, atoms numbered as in the SMILES, hydrogens last, machine-learned potential, ±0.4 kJ/mol)

## O=CO[C@H](CN[C@H]1CC[C@H]2NCN[C@@H]2C1)c1nnno1

{"conformer": "1", "shape": "O1-C2-O3-C4 -2°; C2-O3-C4-C5 -174°; O3-C4-C5-N6 179°; C4-C5-N6-C7 101°; C5-N6-C7-C8 80°; N6 on C7 axial; N11 on C10 equatorial; N13 on C14 equatorial", "delta_e_kj_per_mol": 0.00}
{"conformer": "2", "shape": "O1-C2-O3-C4 2°; C2-O3-C4-C5 73°; O3-C4-C5-N6 74°; C4-C5-N6-C7 -76°; C5-N6-C7-C8 -176°; N6 on C7 axial; N11 on C10 equatorial; N13 on C14 equatorial", "delta_e_kj_per_mol": 4.77}
{"conformer": "3", "shape": "O1-C2-O3-C4 3°; C2-O3-C4-C5 -161°; O3-C4-C5-N6 -66°; C4-C5-N6-C7 -175°; C5-N6-C7-C8 79°", "delta_e_kj_per_mol": 4.78}
{"conformer": "4", "shape": "O1-C2-O3-C4 -1°; C2-O3-C4-C5 -170°; O3-C4-C5-N6 66°; C4-C5-N6-C7 -84°; C5-N6-C7-C8 162°; N6 on C7 axial; N11 on C10 equatorial; N13 on C14 equatorial", "delta_e_kj_per_mol": 6.02}
{"conformer": "5", "shape": "O1-C2-O3-C4 -4°; C2-O3-C4-C5 -98°; O3-C4-C5-N6 59°; C4-C5-N6-C7 178°; C5-N6-C7-C8 78°", "delta_e_kj_per_mol": 10.69}

## O=CO[C@H](CN[C@H]1CC[C@@H]2NCN[C@H]2C1)c1nnno1

{"conformer": "1", "shape": "O1-C2-O3-C4 1°; C2-O3-C4-C5 -86°; O3-C4-C5-N6 -175°; C4-C5-N6-C7 159°; C5-N6-C7-C8 61°; N6 on C7 equatorial; N11 on C10 equatorial; N13 on C14 equatorial", "delta_e_kj_per_mol": 0.00}
{"conformer": "2", "shape": "O1-C2-O3-C4 0°; C2-O3-C4-C5 -86°; O3-C4-C5-N6 177°; C4-C5-N6-C7 158°; C5-N6-C7-C8 163°; N6 on C7 equatorial; N11 on C10 equatorial; N13 on C14 equatorial", "delta_e_kj_per_mol": 0.28}
{"conformer": "3", "shape": "O1-C2-O3-C4 0°; C2-O3-C4-C5 -85°; O3-C4-C5-N6 -176°; C4-C5-N6-C7 -55°; C5-N6-C7-C8 177°; N6 on C7 equatorial; N11 on C10 equatorial; N13 on C14 equatorial", "delta_e_kj_per_mol": 0.64}
{"conformer": "4", "shape": "O1-C2-O3-C4 1°; C2-O3-C4-C5 -86°; O3-C4-C5-N6 -176°; C4-C5-N6-C7 157°; C5-N6-C7-C8 -76°; N6 on C7 equatorial; N11 on C10 equatorial; N13 on C14 equatorial", "delta_e_kj_per_mol": 3.30}
{"conformer": "5", "shape": "O1-C2-O3-C4 0°; C2-O3-C4-C5 -108°; O3-C4-C5-N6 63°; C4-C5-N6-C7 65°; C5-N6-C7-C8 74°; N6 on C7 equatorial; N11 on C10 equatorial; N13 on C14 equatorial", "delta_e_kj_per_mol": 3.99}

## O=CO[C@H](CN[C@@H]1CC[C@H]2NCN[C@H]2C1)c1nnno1

{"conformer": "1", "shape": "O1-C2-O3-C4 0°; C2-O3-C4-C5 -85°; O3-C4-C5-N6 179°; C4-C5-N6-C7 133°; C5-N6-C7-C8 -173°; N6 on C7 equatorial; N11 on C10 equatorial; N13 on C14 axial", "delta_e_kj_per_mol": 0.00}
{"conformer": "2", "shape": "O1-C2-O3-C4 0°; C2-O3-C4-C5 -167°; O3-C4-C5-N6 64°; C4-C5-N6-C7 -179°; C5-N6-C7-C8 -74°; N6 on C7 equatorial; N11 on C10 equatorial; N13 on C14 axial", "delta_e_kj_per_mol": 2.20}
{"conformer": "3", "shape": "O1-C2-O3-C4 0°; C2-O3-C4-C5 -85°; O3-C4-C5-N6 178°; C4-C5-N6-C7 136°; C5-N6-C7-C8 -173°; N6 on C7 equatorial; N11 on C10 equatorial; N13 on C14 axial", "delta_e_kj_per_mol": 4.23}
{"conformer": "4", "shape": "O1-C2-O3-C4 -2°; C2-O3-C4-C5 -171°; O3-C4-C5-N6 63°; C4-C5-N6-C7 174°; C5-N6-C7-C8 53°; N6 on C7 equatorial; N11 on C10 equatorial; N13 on C14 axial", "delta_e_kj_per_mol": 6.08}
{"conformer": "5", "shape": "O1-C2-O3-C4 0°; C2-O3-C4-C5 -87°; O3-C4-C5-N6 174°; C4-C5-N6-C7 -60°; C5-N6-C7-C8 -135°; N6 on C7 equatorial; N11 on C10 equatorial; N13 on C14 axial", "delta_e_kj_per_mol": 7.66}

## O=CO[C@H](CN[C@@H]1CC[C@H]2NCN[C@@H]2C1)c1nnno1

{"conformer": "1", "shape": "O1-C2-O3-C4 0°; C2-O3-C4-C5 -86°; O3-C4-C5-N6 178°; C4-C5-N6-C7 -157°; C5-N6-C7-C8 -60°; N6 on C7 equatorial; N11 on C10 equatorial; N13 on C14 equatorial", "delta_e_kj_per_mol": 0.00}
{"conformer": "2", "shape": "O1-C2-O3-C4 3°; C2-O3-C4-C5 -160°; O3-C4-C5-N6 -64°; C4-C5-N6-C7 -169°; C5-N6-C7-C8 76°; N6 on C7 equatorial; N11 on C10 equatorial; N13 on C14 equatorial", "delta_e_kj_per_mol": 1.27}
{"conformer": "3", "shape": "O1-C2-O3-C4 -4°; C2-O3-C4-C5 -98°; O3-C4-C5-N6 58°; C4-C5-N6-C7 175°; C5-N6-C7-C8 -169°; N6 on C7 equatorial; N11 on C10 equatorial; N13 on C14 equatorial", "delta_e_kj_per_mol": 1.74}
{"conformer": "4", "shape": "O1-C2-O3-C4 0°; C2-O3-C4-C5 -89°; O3-C4-C5-N6 180°; C4-C5-N6-C7 -60°; C5-N6-C7-C8 -141°; N6 on C7 equatorial; N11 on C10 equatorial; N13 on C14 equatorial", "delta_e_kj_per_mol": 4.42}
{"conformer": "5", "shape": "O1-C2-O3-C4 0°; C2-O3-C4-C5 -87°; O3-C4-C5-N6 176°; C4-C5-N6-C7 -55°; C5-N6-C7-C8 -60°; N6 on C7 equatorial; N11 on C10 equatorial; N13 on C14 equatorial", "delta_e_kj_per_mol": 5.19}

## O=CO[C@H](c1cc2c(o1)CCO2)N1OCC[C@]1(F)B(O)O

{"conformer": "1", "shape": "O1-C2-O3-C4 2°; C2-O3-C4-C5 -159°; O3-C4-C5-C6 -64°; O3-C4-N13-O14 73°; C16-C17-B19-O20 -124°; hydrogen bond O20-H···O1 1.82 Å", "delta_e_kj_per_mol": 0.00}
{"conformer": "2", "shape": "O1-C2-O3-C4 2°; C2-O3-C4-C5 -98°; O3-C4-C5-C6 -23°; O3-C4-N13-O14 -64°; C16-C17-B19-O20 94°", "delta_e_kj_per_mol": 5.88}
{"conformer": "3", "shape": "O1-C2-O3-C4 2°; C2-O3-C4-C5 -93°; O3-C4-C5-C6 -22°; O3-C4-N13-O14 -65°; C16-C17-B19-O20 -67°", "delta_e_kj_per_mol": 9.13}
{"conformer": "4", "shape": "O1-C2-O3-C4 1°; C2-O3-C4-C5 -81°; O3-C4-C5-C6 -57°; O3-C4-N13-O14 -174°; C16-C17-B19-O20 -58°", "delta_e_kj_per_mol": 12.13}
{"conformer": "5", "shape": "O1-C2-O3-C4 -3°; C2-O3-C4-C5 -79°; O3-C4-C5-C6 -51°; O3-C4-N13-O14 75°; C16-C17-B19-O20 -76°", "delta_e_kj_per_mol": 20.95}

## O=CO[C@H](c1cc2c(o1)CCO2)N1OCC[C@@]1(F)B(O)O

{"conformer": "1", "shape": "O1-C2-O3-C4 -175°; C2-O3-C4-C5 76°; O3-C4-C5-C6 -58°; O3-C4-N13-O14 -60°; C16-C17-B19-O20 -120°", "delta_e_kj_per_mol": 0.00}
{"conformer": "2", "shape": "O1-C2-O3-C4 167°; C2-O3-C4-C5 43°; O3-C4-C5-C6 -121°; O3-C4-N13-O14 49°; C16-C17-B19-O20 98°", "delta_e_kj_per_mol": 4.62}
{"conformer": "3", "shape": "O1-C2-O3-C4 -175°; C2-O3-C4-C5 -147°; O3-C4-C5-C6 124°; O3-C4-N13-O14 -75°; C16-C17-B19-O20 30°", "delta_e_kj_per_mol": 6.28}
{"conformer": "4", "shape": "O1-C2-O3-C4 4°; C2-O3-C4-C5 -109°; O3-C4-C5-C6 -15°; O3-C4-N13-O14 54°; C16-C17-B19-O20 -170°", "delta_e_kj_per_mol": 11.18}
{"conformer": "5", "shape": "O1-C2-O3-C4 176°; C2-O3-C4-C5 -77°; O3-C4-C5-C6 -46°; O3-C4-N13-O14 170°; C16-C17-B19-O20 -100°", "delta_e_kj_per_mol": 18.84}